**Bond lengths and angles of CO[C@H](O)[C@H](S)[C@]1(/C=N\O)C[C@@H](N(C)C)C[C@](B(O)O)(N(C)C)C1, computed (isolated molecules, atoms numbered as in the SMILES, hydrogens last)**

bond	length (Å)
C1-O2	1.413
O2-C3	1.401
C3-O4	1.407
C3-C5	1.529
C5-S6	1.833
C5-C7	1.564
C7-C8	1.520
C8=N9	1.276
N9-O10	1.416
C7-C11	1.547
C11-C12	1.535
C12-N13	1.479
N13-C14	1.461
N13-C15	1.465
C12-C16	1.531
C16-C17	1.541
C17-B18	1.614
B18-O19	1.349
B18-O20	1.372
C17-N21	1.488
N21-C22	1.453
N21-C23	1.454
C17-C24	1.541
C24-C7	1.541
C1-H25	1.085
C1-H26	1.091
C1-H27	1.095
C3-H28	1.096
O4-H29	0.959
C5-H30	1.086
S6-H31	1.336
C8-H32	1.081
O10-H33	0.960
C11-H34	1.091
C11-H35	1.086
C12-H36	1.103
C14-H37	1.088
C14-H38	1.082
C14-H39	1.099
C15-H40	1.098
C15-H41	1.088
C15-H42	1.086
C16-H43	1.089
C16-H44	1.094
O19-H45	0.994
O20-H46	0.960
C22-H47	1.101
C22-H48	1.090
C22-H49	1.088
C23-H50	1.100
C23-H51	1.090
C23-H52	1.086
C24-H53	1.090
C24-H54	1.091

angle	value (degrees)
C1-O2-C3	112.8
O2-C3-O4	111.1
O2-C3-C5	106.4
O4-C3-C5	109.6
C3-C5-S6	108.0
C3-C5-C7	113.8
S6-C5-C7	111.1
C5-C7-C8	106.9
C5-C7-C11	109.7
C5-C7-C24	108.7
C8-C7-C11	111.4
C8-C7-C24	110.8
C11-C7-C24	109.2
C7-C8-N9	130.4